Heats of reaction (computed, gas phase, 298.15 K, machine-learned potential, ±0.8 kcal/mol)

| reaction | type | heat of reaction (kcal/mol) | ΔG (kcal/mol) |
| --- | --- | --- | --- |
| C=O + COc1cc2ccc(C)cc2o1 = COc1cc2ccc(C=O)cc2o1 + C | reverse of the exchange of groups with methane | -14.2 | -12.2 |
| COc1cc2ccc(CN)c(Cl)c2o1 + Cl = COc1cc2ccc(CN)cc2o1 + ClCl | reverse of the chlorination of the aromatic ring | 28.5 | 27.6 |
| COc1cc2ccc(Cc3ccccc3Cl)cc2o1 + Cl = COc1cc2ccc(Cc3ccccc3)cc2o1 + ClCl | reverse of the chlorination of the aromatic ring | 30.1 | 29.1 |
| CC(=O)Nc1ccc2cc(OCCl)oc2c1 + Cl = COc1cc2ccc(NC(C)=O)cc2o1 + ClCl | reverse of the chlorination of a saturated carbon | 28.6 | 27.8 |
| COc1cc2ccc(OC(C)=O)c([N+](=O)[O-])c2o1 + O = COc1cc2ccc(OC(C)=O)cc2o1 + O[N+](=O)[O-] | reverse of the nitration of the aromatic ring with nitric acid | 22.7 | 20.8 |
| COc1cc2ccc(SCCl)cc2o1 + Cl = COc1cc2ccc(SC)cc2o1 + ClCl | reverse of the chlorination of a saturated carbon | 27.8 | 26.7 |